**Calculated conformers (gas phase, atoms numbered as in the SMILES, hydrogens last, machine-learned potential, ±0.1 kcal/mol)**

O=C(N[C@H]1CCCCCCS1)NS(=O)(=O)c1nn[nH]n1:

{"conformer": "1", "shape": "O1-C2-N3-C4 -15°; C2-N3-C4-C5 155°; O1-C2-N12-S13 148°; C2-N12-S13-O14 59°; N12-S13-C16-N17 -59°; hydrogen bond N3-H···O14 2.06 Å", "energy_above_the_lowest_kcal_per_mol": 0.00}
{"conformer": "2", "shape": "O1-C2-N3-C4 -3°; C2-N3-C4-C5 150°; O1-C2-N12-S13 -154°; C2-N12-S13-O14 -51°; N12-S13-C16-N17 -92°; hydrogen bond N3-H···O14 2.03 Å", "energy_above_the_lowest_kcal_per_mol": 0.58}
{"conformer": "3", "shape": "O1-C2-N3-C4 15°; C2-N3-C4-C5 -68°; O1-C2-N12-S13 -146°; C2-N12-S13-O14 -62°; N12-S13-C16-N17 -126°; hydrogen bond N3-H···O14 2.06 Å", "energy_above_the_lowest_kcal_per_mol": 0.69}
{"conformer": "4", "shape": "O1-C2-N3-C4 18°; C2-N3-C4-C5 -73°; O1-C2-N12-S13 -142°; C2-N12-S13-O14 162°; N12-S13-C16-N17 -118°; hydrogen bond N3-H···O15 2.06 Å", "energy_above_the_lowest_kcal_per_mol": 2.29}
{"conformer": "5", "shape": "O1-C2-N3-C4 -3°; C2-N3-C4-C5 75°; O1-C2-N12-S13 -157°; C2-N12-S13-O14 172°; N12-S13-C16-N17 51°; hydrogen bond N3-H···O15 2.09 Å", "energy_above_the_lowest_kcal_per_mol": 2.48}

O=C(N[C@H]1CCCCCN1)[C@@H]1C[C@]23CSCC[C@H]2CCC[C@@H]3N1:

{"conformer": "1", "shape": "O1-C2-N3-C4 -11°; C2-N3-C4-C5 80°; O1-C2-C11-C12 109°; C12 on C13 axial; C22 on C13 equatorial; C19 on C18 axial; C12 on C13 equatorial; C14 on C13 axial; C17 on C18 equatorial; N23 on C22 axial; hydrogen bond N23-H···O1 2.13 Å", "energy_above_the_lowest_kcal_per_mol": 0.00}
{"conformer": "2", "shape": "O1-C2-N3-C4 -7°; C2-N3-C4-C5 72°; O1-C2-C11-C12 -61°", "energy_above_the_lowest_kcal_per_mol": 4.45}
{"conformer": "3", "shape": "O1-C2-N3-C4 -7°; C2-N3-C4-C5 166°; O1-C2-C11-C12 -91°", "energy_above_the_lowest_kcal_per_mol": 5.82}
{"conformer": "4", "shape": "O1-C2-N3-C4 1°; C2-N3-C4-C5 168°; O1-C2-C11-C12 28°", "energy_above_the_lowest_kcal_per_mol": 6.10}
{"conformer": "5", "shape": "O1-C2-N3-C4 -2°; C2-N3-C4-C5 85°; O1-C2-C11-C12 119°; hydrogen bond N23-H···O1 2.21 Å", "energy_above_the_lowest_kcal_per_mol": 6.50}